## Conformers of CC(=O)c1ccccc1Oc1cccc(C)c1S(N)(=O)=O (computed, gas phase, atoms numbered as in the SMILES, hydrogens last, ±0.1 kcal/mol)

conformer: shape | relative energy (kcal/mol)
1: C1-C2-C4-C5 26°; C8-C9-O10-C11 -1°; C9-O10-C11-C12 -78°; C15-C17-S18-N19 -123°; C17-S18-N19-H35 -87°; hydrogen bond N19-H···O3 1.92 Å | 0.00
2: C1-C2-C4-C5 -25°; C8-C9-O10-C11 92°; C9-O10-C11-C12 0°; C15-C17-S18-N19 124°; C17-S18-N19-H35 -76°; hydrogen bond N19-H···O3 2.15 Å | 1.40
3: C1-C2-C4-C5 -159°; C8-C9-O10-C11 65°; C9-O10-C11-C12 20°; C15-C17-S18-N19 -128°; C17-S18-N19-H35 -97° | 1.89
4: C1-C2-C4-C5 173°; C8-C9-O10-C11 68°; C9-O10-C11-C12 44°; C15-C17-S18-N19 126°; C17-S18-N19-H35 -137° | 2.62